Conformers of CC(C)c1ncc(OC[C@H]2CCCOC2)c2nccnc12 (calculated, isolated molecules, atoms numbered as in the SMILES, hydrogens last, ±0.4 kJ/mol)

| conformer | shape | energy above the lowest (kJ/mol) |
| --- | --- | --- |
| 1 | C1-C2-C4-N5 116°; C6-C7-O8-C9 -3°; C7-O8-C9-C10 -179°; O8-C9-C10-C11 -63°; C9 on C10 equatorial | 0.00 |
| 2 | C1-C2-C4-N5 -79°; C6-C7-O8-C9 -135°; C7-O8-C9-C10 50°; O8-C9-C10-C11 58°; C9 on C10 equatorial | 2.09 |
| 3 | C1-C2-C4-N5 117°; C6-C7-O8-C9 -3°; C7-O8-C9-C10 -78°; O8-C9-C10-C11 176°; C9 on C10 equatorial | 4.37 |
| 4 | C1-C2-C4-N5 -31°; C6-C7-O8-C9 -7°; C7-O8-C9-C10 -97°; O8-C9-C10-C11 -59°; C9 on C10 equatorial | 6.47 |
| 5 | C1-C2-C4-N5 -26°; C6-C7-O8-C9 -127°; C7-O8-C9-C10 71°; O8-C9-C10-C11 162°; C9 on C10 equatorial | 6.73 |